## Conformers of N#C[C@H](F)Cc1ccc(N)cc1 (computed, isolated molecules, atoms numbered as in the SMILES, hydrogens last, from a machine-learned potential, ±0.4 kJ/mol)

| conformer | shape | ΔE (kJ/mol) |
| --- | --- | --- |
| 1 | C2-C3-C5-C6 -67°; C3-C5-C6-C7 -91°; C8-C9-N10-H18 -26° | 0.0 |
| 2 | C2-C3-C5-C6 -175°; C3-C5-C6-C7 -85°; C8-C9-N10-H18 27° | 2.1 |
| 3 | C2-C3-C5-C6 59°; C3-C5-C6-C7 -94°; C8-C9-N10-H18 157° | 2.2 |